Isomers of C6H8N2O, computed (isolated molecules, 298.15 K, from a machine-learned potential, ±0.4 kcal/mol)

| isomer | ΔH relative to the lowest isomer listed (kcal/mol) |
| --- | --- |
| CC(=O)c1nc[nH]c1C | 0.0 |
| c1[nH]nc2c1CCOC2 | 28.9 |
| OCCc1cncnc1 | 16.3 |
| c1nc2c([nH]1)OCCC2 | 16.0 |
| CCOc1ccnnc1 | 41.0 |